Bonds broken and formed (calculated, isolated molecules, 298.15 K, bond dissociation enthalpies in kcal/mol, from a machine-learned potential, ±0.5 kcal/mol)

OCc1cscc1CO + chloromethane, CCl -> Cc1cscc1CO + OCCl
Broken: C-C in OCc1cscc1CO 105.2, C-Cl in chloromethane, CCl 83.6
Formed: C-C in Cc1cscc1CO 107.2, C-Cl in OCCl 83.2
ΔH = 188.8 - 190.4 = -1.6 kcal/mol